# Enthalpies of homolysis, computed (isolated molecules, 298.15 K, some bonds left out, ±0.5 kcal/mol)

## C=CC1C=CC(C(F)(F)F)C=C1

bond: radicals formed, enthalpy of homolysis (kcal/mol)
C-F: C=CC1C=CC([C](F)F)C=C1 + [F], 127.9
C-H: [CH]=CC1C=CC(C(F)(F)F)C=C1 + [H], 111.3
C-H: C=CC1C=[C]C(C(F)(F)F)C=C1 + [H], 111.1
C-H: C=CC1[C]=CC(C(F)(F)F)C=C1 + [H], 110.8
C-H: C=[C]C1C=CC(C(F)(F)F)C=C1 + [H], 109.3
C-H: C=CC1C=C[C](C(F)(F)F)C=C1 + [H], 77.3
C-C: [CH]=C + FC(F)(F)C1C=C[CH]C=C1, 76.3
C-C: C=CC1C=C[CH]C=C1 + F[C](F)F, 76.1
C-H: C=C[C]1C=CC(C(F)(F)F)C=C1 + [H], 68.2

## C=CC1C=CC(F)C=C1

C-H: C=CC1C=[C]C(F)C=C1 + [H], 111.4
C-H: [CH]=CC1C=CC(F)C=C1 + [H], 111.3
C-H: C=CC1[C]=CC(F)C=C1 + [H], 110.6
C-H: C=[C]C1C=CC(F)C=C1 + [H], 109.1
C-F: C=CC1C=C[CH]C=C1 + [F], 89.6
C-H: C=CC1C=C[C](F)C=C1 + [H], 76.3
C-C: [CH]=C + FC1C=C[CH]C=C1, 76.1
C-H: C=C[C]1C=CC(F)C=C1 + [H], 68.0

## C=CCC1C=CC(c2ccc([N+](=O)[O-])cc2)C=C1

C-H: C=CCC1C=CC(c2c[c]c([N+](=O)[O-])cc2)C=C1 + [H], 115.1
C-H: C=CCC1C=CC(c2[c]cc([N+](=O)[O-])cc2)C=C1 + [H], 113.3
C-H: [CH]=CCC1C=CC(c2ccc([N+](=O)[O-])cc2)C=C1 + [H], 111.4
C-H: C=CCC1C=[C]C(c2ccc([N+](=O)[O-])cc2)C=C1 + [H], 110.4
C-H: C=CCC1[C]=CC(c2ccc([N+](=O)[O-])cc2)C=C1 + [H], 110.1
C-H: C=[C]CC1C=CC(c2ccc([N+](=O)[O-])cc2)C=C1 + [H], 107.9
C-C: [CH]=C + [CH2]C1C=CC(c2ccc([N+](=O)[O-])cc2)C=C1, 101.8
C-H: C=C[CH]C1C=CC(c2ccc([N+](=O)[O-])cc2)C=C1 + [H], 86.3
C-C: C=CCC1C=C[CH]C=C1 + O=[N+]([O-])c1cc[c]cc1, 80.0
C-H: C=CC[C]1C=CC(c2ccc([N+](=O)[O-])cc2)C=C1 + [H], 75.3
C-H: C=CCC1C=C[C](c2ccc([N+](=O)[O-])cc2)C=C1 + [H], 71.0
C-C: [CH2]C=C + O=[N+]([O-])c1ccc(C2C=C[CH]C=C2)cc1, 51.2

## C=CCC1C=CCC=C1

C-H: [CH]=CCC1C=CCC=C1 + [H], 111.2
C-H: C=CCC1[C]=CCC=C1 + [H], 109.8
C-H: C=CCC1C=[C]CC=C1 + [H], 109.6
C-H: C=[C]CC1C=CCC=C1 + [H], 107.7
C-C: [CH]=C + [CH2]C1C=CCC=C1, 101.2
C-H: C=C[CH]C1C=CCC=C1 + [H], 85.8
C-H: C=CCC1C=C[CH]C=C1 + [H], 75.7
C-H: C=CC[C]1C=CCC=C1 + [H], 74.5
C-C: [CH2]C=C + [CH]1C=CCC=C1, 50.2